Calculated effects of one substituent (isolated molecules, 298.15 K, ±2 kJ/mol)

**Bond dissociation enthalpy**

substituent: molecule; product; bond dissociation enthalpy (kJ/mol)
acetyl: CC(=O)C(N)C(=O)OCO; CC(=O)[C](N)C(=O)OCO + [H]; 295
cyano: N#CC(N)C(=O)OCO; N#C[C](N)C(=O)OCO + [H]; 305
carbamoyl: NC(=O)C(N)C(=O)OCO; N[C](C(N)=O)C(=O)OCO + [H]; 310
hydroxy: NC(O)C(=O)OCO; N[C](O)C(=O)OCO + [H]; 321
cyclopropyl: NC(C(=O)OCO)C1CC1; N[C](C(=O)OCO)C1CC1 + [H]; 326
methyl: CC(N)C(=O)OCO; C[C](N)C(=O)OCO + [H]; 327
H: NCC(=O)OCO; N[CH]C(=O)OCO + [H]; 335
nitro: NC(C(=O)OCO)[N+](=O)[O-]; N[C](C(=O)OCO)[N+](=O)[O-] + [H]; 338

**Deprotonation enthalpy**

substituent: molecule; product; deprotonation enthalpy (kJ/mol)
methylthio: CSc1ccc2nc(Cc3ccccc3)[nH]c2c1; CSc1ccc2nc(Cc3ccccc3)[n-]c2c1; 1403
hydroxymethyl: OCc1ccc2nc(Cc3ccccc3)[nH]c2c1; OCc1ccc2nc(Cc3ccccc3)[n-]c2c1; 1405
fluoro: Fc1ccc2nc(Cc3ccccc3)[nH]c2c1; Fc1ccc2nc(Cc3ccccc3)[n-]c2c1; 1406
aminomethyl: NCc1ccc2nc(Cc3ccccc3)[nH]c2c1; NCc1ccc2nc(Cc3ccccc3)[n-]c2c1; 1412
hydroxy: Oc1ccc2nc(Cc3ccccc3)[nH]c2c1; Oc1ccc2nc(Cc3ccccc3)[n-]c2c1; 1420
H: c1ccc(Cc2nc3ccccc3[nH]2)cc1; c1ccc(Cc2nc3ccccc3[n-]2)cc1; 1420
methoxy: COc1ccc2nc(Cc3ccccc3)[nH]c2c1; COc1ccc2nc(Cc3ccccc3)[n-]c2c1; 1421
amino: Nc1ccc2nc(Cc3ccccc3)[nH]c2c1; Nc1ccc2nc(Cc3ccccc3)[n-]c2c1; 1429

4-cyanophenyl: N#CCNC(C(=O)O)c1ccc(C#N)cc1; N#CCNC(C(=O)[O-])c1ccc(C#N)cc1; 1338
carbamoyl: N#CCNC(C(N)=O)C(=O)O; N#CCNC(C(N)=O)C(=O)[O-]; 1361
fluoromethyl: N#CCNC(CF)C(=O)O; N#CCNC(CF)C(=O)[O-]; 1366
methylthio: CSC(NCC#N)C(=O)O; CSC(NCC#N)C(=O)[O-]; 1372
aminomethyl: N#CCNC(CN)C(=O)O; N#CCNC(CN)C(=O)[O-]; 1377
H: N#CCNCC(=O)O; N#CCNCC(=O)[O-]; 1389